Relaxed molecules: calculated positions (Å); atoms in the order of the SMILES, hydrogens last

NC/C=C\CC(F)F:

{"atoms": ["N", "C", "C", "C", "C", "C", "F", "F", "H", "H", "H", "H", "H", "H", "H", "H", "H"],
 "positions": [[0.07, 0.96, 1.66], [-1.25, 0.44, 1.25], [-1.41, 0.56, -0.24], [-0.69, -0.12, -1.13], [0.38, -1.11, -0.78], [1.76, -0.52, -0.95], [2.7, -1.47, -0.68], [1.95, -0.15, -2.25], [0.15, 1.93, 1.4], [0.15, 0.93, 2.67], [-1.29, -0.61, 1.55], [-2.08, 0.95, 1.74], [-2.15, 1.26, -0.6], [-0.85, 0.05, -2.18], [0.3, -1.44, 0.26], [0.32, -1.99, -1.43], [1.94, 0.34, -0.31]]}

O=C(CCc1ccccc1)OC(=O)CC(F)F:

{"atoms": ["O", "C", "C", "C", "C", "C", "C", "C", "C", "C", "O", "C", "O", "C", "C", "F", "F", "H", "H", "H", "H", "H", "H", "H", "H", "H", "H", "H", "H"],
 "positions": [[0.87, 2.41, -0.38], [0.44, 1.96, 0.65], [-0.92, 2.21, 1.23], [-1.65, 0.91, 1.56], [-1.7, -0.03, 0.38], [-0.95, -1.2, 0.38], [-0.94, -2.04, -0.74], [-1.69, -1.71, -1.86], [-2.45, -0.54, -1.86], [-2.45, 0.29, -0.75], [1.18, 1.16, 1.48], [2.34, 0.56, 1.02], [3.25, 0.42, 1.78], [2.34, 0.03, -0.39], [3.08, -1.28, -0.44], [2.39, -2.22, 0.25], [3.15, -1.7, -1.73], [-1.47, 2.8, 0.5], [-0.8, 2.81, 2.14], [-2.66, 1.16, 1.88], [-1.16, 0.42, 2.4], [-0.35, -1.46, 1.25], [-0.34, -2.94, -0.73], [-1.68, -2.35, -2.73], [-3.04, -0.28, -2.73], [-3.05, 1.2, -0.76], [2.83, 0.76, -1.03], [1.33, -0.12, -0.77], [4.09, -1.23, -0.04]]}

C=C/C=C(/CF)C(=O)c1ccc(C(F)(F)F)cc1:

{"atoms": ["C", "C", "C", "C", "C", "F", "C", "O", "C", "C", "C", "C", "C", "F", "F", "F", "C", "C", "H", "H", "H", "H", "H", "H", "H", "H", "H", "H"],
 "positions": [[-1.08, -2.99, 1.93], [-0.86, -2.25, 0.84], [0.08, -2.66, -0.19], [0.39, -1.99, -1.31], [1.3, -2.58, -2.34], [2.45, -1.8, -2.44], [-0.23, -0.68, -1.71], [-0.76, -0.58, -2.79], [-0.14, 0.49, -0.79], [-1.0, 1.58, -1.01], [-0.93, 2.69, -0.2], [0.0, 2.74, 0.84], [0.04, 3.95, 1.72], [-1.08, 4.05, 2.46], [1.07, 3.94, 2.56], [0.12, 5.08, 1.0], [0.87, 1.67, 1.06], [0.79, 0.55, 0.25], [-1.79, -2.68, 2.69], [-0.55, -3.92, 2.09], [-1.4, -1.32, 0.7], [0.55, -3.63, -0.04], [1.6, -3.58, -2.06], [0.82, -2.58, -3.32], [-1.7, 1.52, -1.83], [-1.6, 3.53, -0.36], [1.59, 1.72, 1.86], [1.46, -0.29, 0.41]]}

C1CC([C@@H]2CS2)C1:

{"atoms": ["C", "C", "C", "C", "C", "S", "C", "H", "H", "H", "H", "H", "H", "H", "H", "H", "H"],
 "positions": [[-0.25, -1.73, 1.05], [-0.71, -0.99, -0.23], [-0.23, 0.33, 0.43], [0.41, 1.4, -0.41], [-0.02, 1.62, -1.8], [1.64, 0.92, -1.66], [0.64, -0.52, 1.38], [-1.07, -1.82, 1.77], [0.23, -2.7, 0.93], [-0.07, -1.25, -1.07], [-1.76, -1.06, -0.51], [-1.06, 0.78, 0.99], [0.71, 2.28, 0.14], [-0.06, 2.64, -2.18], [-0.77, 0.95, -2.2], [1.64, -0.64, 0.95], [0.73, -0.2, 2.42]]}

COc1ccc(-c2cc(CCl)no2)cc1:

{"atoms": ["C", "O", "C", "C", "C", "C", "C", "C", "C", "C", "Cl", "N", "O", "C", "C", "H", "H", "H", "H", "H", "H", "H", "H", "H", "H"],
 "positions": [[-3.96, 2.89, 0.6], [-2.66, 2.85, 1.17], [-1.83, 1.88, 0.72], [-0.55, 1.87, 1.3], [0.37, 0.92, 0.91], [0.05, -0.05, -0.05], [1.03, -1.05, -0.44], [2.32, -1.29, -0.07], [2.68, -2.42, -0.84], [3.98, -3.15, -0.88], [4.46, -3.7, 0.75], [1.7, -2.84, -1.6], [0.65, -1.96, -1.36], [-1.22, -0.03, -0.62], [-2.16, 0.93, -0.24], [-4.47, 3.72, 1.08], [-3.9, 3.07, -0.48], [-4.5, 1.97, 0.78], [-0.31, 2.61, 2.04], [1.35, 0.92, 1.36], [2.92, -0.76, 0.65], [4.78, -2.5, -1.23], [3.9, -4.02, -1.52], [-1.49, -0.77, -1.36], [-3.14, 0.91, -0.69]]}

O=C(/C=C/B(O)O)CCO:

{"atoms": ["O", "C", "C", "C", "B", "O", "O", "C", "C", "O", "H", "H", "H", "H", "H", "H", "H", "H", "H"],
 "positions": [[0.2, 1.72, -1.59], [0.17, 0.72, -0.89], [-0.13, 0.85, 0.55], [-0.24, -0.18, 1.41], [-0.58, 0.02, 2.92], [-0.73, 1.29, 3.38], [-0.71, -1.11, 3.68], [0.43, -0.65, -1.48], [0.83, -0.58, -2.94], [-0.21, -0.07, -3.75], [-0.27, 1.87, 0.89], [-0.11, -1.19, 1.03], [-0.94, 1.38, 4.31], [-0.92, -0.96, 4.6], [1.21, -1.15, -0.9], [-0.48, -1.25, -1.37], [1.05, -1.58, -3.31], [1.74, 0.02, -3.05], [-0.32, 0.85, -3.48]]}

C#Cc1cccc(/C=C/C(=O)O)c1:

{"atoms": ["C", "C", "C", "C", "C", "C", "C", "C", "C", "C", "O", "O", "C", "H", "H", "H", "H", "H", "H", "H", "H"],
 "positions": [[1.35, -4.2, -0.49], [0.98, -3.18, 0.05], [0.55, -1.98, 0.69], [0.41, -1.95, 2.09], [-0.02, -0.78, 2.71], [-0.31, 0.35, 1.95], [-0.17, 0.33, 0.56], [-0.48, 1.55, -0.19], [-0.37, 1.72, -1.51], [-0.73, 3.03, -2.1], [-1.12, 4.0, -1.5], [-0.57, 3.02, -3.44], [0.26, -0.85, -0.06], [1.67, -5.09, -0.97], [0.64, -2.83, 2.67], [-0.13, -0.75, 3.78], [-0.64, 1.26, 2.44], [-0.83, 2.4, 0.39], [-0.04, 0.95, -2.19], [-0.82, 3.9, -3.74], [0.37, -0.89, -1.13]]}

C#CCC[C@@H](OC(C)=O)c1ccncc1:

{"atoms": ["C", "C", "C", "C", "C", "O", "C", "C", "O", "C", "C", "C", "N", "C", "C", "H", "H", "H", "H", "H", "H", "H", "H", "H", "H", "H", "H", "H"],
 "positions": [[0.36, -4.06, -0.55], [-0.46, -3.33, -0.05], [-1.42, -2.41, 0.55], [-0.74, -1.17, 1.14], [0.03, -0.37, 0.11], [-0.93, 0.05, -0.88], [-0.4, 0.42, -2.07], [-1.48, 0.86, -3.02], [0.77, 0.39, -2.31], [0.7, 0.83, 0.72], [2.06, 0.81, 1.03], [2.63, 1.91, 1.65], [1.95, 3.02, 1.97], [0.64, 3.03, 1.67], [-0.02, 1.97, 1.05], [1.06, -4.72, -0.99], [-2.15, -2.1, -0.2], [-1.97, -2.92, 1.34], [-0.04, -1.46, 1.92], [-1.49, -0.52, 1.6], [0.78, -0.99, -0.38], [-2.28, 0.12, -3.05], [-1.06, 1.01, -4.0], [-1.91, 1.79, -2.66], [2.67, -0.05, 0.78], [3.68, 1.92, 1.89], [0.11, 3.93, 1.93], [-1.07, 2.05, 0.83]]}